Computed reaction enthalpies from bond strengths (isolated molecules, 298.15 K, bond dissociation enthalpies in kcal/mol, ±0.6 kcal/mol)

CC(=O)c1ncc(CO)cn1 + hydrogen fluoride (F) -> fluoromethane (CF) + O=Cc1ncc(CO)cn1
Broken: C-C in CC(=O)c1ncc(CO)cn1 86.4, F-H in hydrogen fluoride (F) 136.3
Formed: C-F in fluoromethane (CF) 110.3, C-H in O=Cc1ncc(CO)cn1 91.5
ΔH = 222.7 - 201.8 = 20.9 kcal/mol

CC(=O)c1ncc(Cc2ccccc2)cn1 + hydrogen peroxide (OO) -> CC(=O)c1ncc(CO)cn1 + phenol (Oc1ccccc1)
Broken: C-C in CC(=O)c1ncc(Cc2ccccc2)cn1 90.3, O-O in hydrogen peroxide (OO) 50.1
Formed: C-O in CC(=O)c1ncc(CO)cn1 80.2, C-O in phenol (Oc1ccccc1) 111.3
ΔH = 140.4 - 191.5 = -51.1 kcal/mol